## Conformers of O=C(Nc1ccc[nH]1)[C@]12CCC[C@H]1[C@H](F)CS2, computed (isolated molecules, atoms numbered as in the SMILES, hydrogens last, machine-learned potential, ±0.4 kJ/mol)

conformer: shape | ΔE (kJ/mol)
1: O1-C2-N3-C4 0°; C2-N3-C4-C5 180°; O1-C2-C9-C10 60°; hydrogen bond N8-H···O1 2.03 Å | 0.00
2: O1-C2-N3-C4 2°; C2-N3-C4-C5 178°; O1-C2-C9-C10 24°; hydrogen bond N8-H···O1 2.03 Å | 1.99
3: O1-C2-N3-C4 -1°; C2-N3-C4-C5 180°; O1-C2-C9-C10 65°; hydrogen bond N8-H···O1 2.02 Å | 8.31
4: O1-C2-N3-C4 5°; C2-N3-C4-C5 178°; O1-C2-C9-C10 125°; hydrogen bond N8-H···O1 2.04 Å | 19.47